## Bond strengths (computed, isolated molecules, 298.15 K, from a machine-learned potential, ±2 kJ/mol)

### C[Si](C)(C)C(O)CC(=O)Cc1ccc(Cl)cc1

bond: radicals formed, bond dissociation enthalpy (kJ/mol)
C-H: C[Si](C)(C)C(O)CC(=O)Cc1c[c]c(Cl)cc1 + [H], 478.7
C-H: C[Si](C)(C)C(O)CC(=O)Cc1[c]cc(Cl)cc1 + [H], 472.0
C-H: [CH2][Si](C)(C)C(O)CC(=O)Cc1ccc(Cl)cc1 + [H], 422.0
C-C: [CH2]C(=O)CC(O)[Si](C)(C)C + Clc1cc[c]cc1, 408.6
C-Cl: C[Si](C)(C)C(O)CC(=O)Cc1cc[c]cc1 + [Cl], 405.3
O-H: C[Si](C)(C)C([O])CC(=O)Cc1ccc(Cl)cc1 + [H], 400.6
C-Si: [CH3] + C[Si](C)C(O)CC(=O)Cc1ccc(Cl)cc1, 387.4
C-O: C[Si](C)(C)[CH]CC(=O)Cc1ccc(Cl)cc1 + [OH], 376.5
C-H: C[Si](C)(C)C(O)[CH]C(=O)Cc1ccc(Cl)cc1 + [H], 373.9
C-H: C[Si](C)(C)[C](O)CC(=O)Cc1ccc(Cl)cc1 + [H], 361.1
C-C: [CH2]C(O)[Si](C)(C)C + O=[C]Cc1ccc(Cl)cc1, 353.6
C-H: C[Si](C)(C)C(O)CC(=O)[CH]c1ccc(Cl)cc1 + [H], 348.6
C-Si: C[Si](C)C + O=C(C[CH]O)Cc1ccc(Cl)cc1, 345.6
C-C: C[Si](C)(C)[CH]O + [CH2]C(=O)Cc1ccc(Cl)cc1, 327.0
C-C: C[Si](C)(C)C(O)C[C]=O + [CH2]c1ccc(Cl)cc1, 300.9

### N#Cc1c[nH]c2cc(F)ccc12

C-C: [C]#N + Fc1ccc2[c]c[nH]c2c1, 597.0
C-F: N#Cc1c[nH]c2c[c]ccc12 + [F], 528.0
C-H: N#Cc1[c][nH]c2cc(F)ccc12 + [H], 505.9
C-H: N#Cc1c[nH]c2[c]c(F)ccc12 + [H], 488.5
C-H: N#Cc1c[nH]c2cc(F)[c]cc12 + [H], 484.5
C-H: N#Cc1c[nH]c2cc(F)c[c]c12 + [H], 480.2
N-H: N#CC1=C[N]c2cc(F)ccc21 + [H], 387.0

### CCOCc1ccc(Cl)cc1

C-H: CCOCc1c[c]c(Cl)cc1 + [H], 478.1
C-H: CCOCc1[c]cc(Cl)cc1 + [H], 472.1
C-H: [CH2]COCc1ccc(Cl)cc1 + [H], 428.9
C-C: [CH2]OCC + Clc1cc[c]cc1, 417.1
C-Cl: CCOCc1cc[c]cc1 + [Cl], 406.4
C-H: C[CH]OCc1ccc(Cl)cc1 + [H], 399.0
C-C: [CH3] + [CH2]OCc1ccc(Cl)cc1, 367.8
C-O: [CH2]C + [O]Cc1ccc(Cl)cc1, 360.2
C-H: CCO[CH]c1ccc(Cl)cc1 + [H], 346.3
C-O: CC[O] + [CH2]c1ccc(Cl)cc1, 304.9

### CC(=O)OCNC(=O)c1cccc(C(=O)O)c1

C-H: CC(=O)OCNC(=O)c1[c]ccc(C(=O)O)c1 + [H], 482.0
C-H: CC(=O)OCNC(=O)c1cc[c]c(C(=O)O)c1 + [H], 477.8
C-H: CC(=O)OCNC(=O)c1c[c]cc(C(=O)O)c1 + [H], 474.1
C-H: CC(=O)OCNC(=O)c1[c]c(C(=O)O)ccc1 + [H], 469.1
O-H: CC(=O)OCNC(=O)c1cccc(C([O])=O)c1 + [H], 460.2
C-O: CC(=O)OCNC(=O)c1cccc([C]=O)c1 + [OH], 460.0
N-H: CC(=O)OC[N]C(=O)c1cccc(C(=O)O)c1 + [H], 458.1
C-C: CC(=O)OCNC(=O)c1c[c]ccc1 + O=[C]O, 446.7
C-C: CC(=O)OCN[C]=O + O=C(O)c1c[c]ccc1, 426.9
C-O: C[C]=O + [O]CNC(=O)c1cccc(C(=O)O)c1, 422.2
C-N: CC(=O)OC[NH] + O=[C]c1cccc(C(=O)O)c1, 414.4
C-H: CC(=O)O[CH]NC(=O)c1cccc(C(=O)O)c1 + [H], 412.6
C-H: [CH2]C(=O)OCNC(=O)c1cccc(C(=O)O)c1 + [H], 412.5
C-N: [CH2]OC(C)=O + [NH]C(=O)c1cccc(C(=O)O)c1, 411.2
C-C: [CH3] + O=[C]OCNC(=O)c1cccc(C(=O)O)c1, 398.8
C-O: CC([O])=O + [CH2]NC(=O)c1cccc(C(=O)O)c1, 357.4

### CC(C)COC(=O)OCOc1ccccc1

C-H: CC(C)COC(=O)OCOc1[c]cccc1 + [H], 475.4
C-H: CC(C)COC(=O)OCOc1cc[c]cc1 + [H], 475.3
C-H: CC(C)COC(=O)OCOc1c[c]ccc1 + [H], 471.5
C-O: CC(C)C[O] + O=[C]OCOc1ccccc1, 428.4
C-H: [CH2]C(C)COC(=O)OCOc1ccccc1 + [H], 426.7
C-H: CC(C)COC(=O)O[CH]Oc1ccccc1 + [H], 417.7
C-O: CC(C)CO[C]=O + [O]COc1ccccc1, 417.0
C-O: CC(C)COC(=O)OC[O] + [c]1ccccc1, 416.8
C-H: CC(C)[CH]OC(=O)OCOc1ccccc1 + [H], 414.5
C-H: C[C](C)COC(=O)OCOc1ccccc1 + [H], 406.6
C-O: [CH2]C(C)C + [O]C(=O)OCOc1ccccc1, 382.5
C-O: CC(C)COC([O])=O + [CH2]Oc1ccccc1, 377.8
C-C: C[CH]C + [CH2]OC(=O)OCOc1ccccc1, 374.0
C-C: [CH3] + C[CH]COC(=O)OCOc1ccccc1, 373.8
C-O: [CH2]OC(=O)OCC(C)C + [O]c1ccccc1, 292.1

### CC(=O)COC(=O)C(O)C(C)C

O-H: CC(=O)COC(=O)C([O])C(C)C + [H], 459.0
C-H: [CH2]C(C)C(O)C(=O)OCC(C)=O + [H], 429.1
C-O: CC(=O)C[O] + CC(C)C(O)[C]=O, 422.7
C-H: C[C](C)C(O)C(=O)OCC(C)=O + [H], 411.4
C-H: [CH2]C(=O)COC(=O)C(O)C(C)C + [H], 406.8
C-C: CC(=O)CO[C]=O + CC(C)[CH]O, 389.3
C-H: CC(=O)[CH]OC(=O)C(O)C(C)C + [H], 380.3
C-O: CC(=O)COC(=O)[CH]C(C)C + [OH], 379.8
C-C: C[CH]C(O)C(=O)OCC(C)=O + [CH3], 375.4
C-C: [CH3] + CC(C)C(O)C(=O)OC[C]=O, 359.6
C-O: [CH2]C(C)=O + CC(C)C(O)C([O])=O, 354.7
C-H: CC(=O)COC(=O)[C](O)C(C)C + [H], 349.8
C-C: C[C]=O + [CH2]OC(=O)C(O)C(C)C, 344.6
C-C: CC(=O)COC(=O)[CH]O + C[CH]C, 315.3

### CSCCC(C)CN

C-H: [CH2]C(CN)CCSC + [H], 425.3
N-H: CSCCC(C)C[NH] + [H], 412.2
C-H: CSC[CH]C(C)CN + [H], 409.6
C-H: CSCC[C](C)CN + [H], 404.1
C-H: [CH2]SCCC(C)CN + [H], 388.7
C-H: CS[CH]CC(C)CN + [H], 385.9
C-H: CSCCC(C)[CH]N + [H], 385.0
C-C: CSCC[CH]CN + [CH3], 369.5
C-C: [CH2]CSC + C[CH]CN, 364.3
C-N: [CH2]C(C)CCSC + [NH2], 358.1
C-C: [CH2]SC + [CH2]C(C)CN, 340.1
C-C: C[CH]CCSC + [CH2]N, 337.1
C-S: [CH3] + CC(CN)CC[S], 305.6
C-S: C[S] + [CH2]CC(C)CN, 304.3